# Conformers of CN[C@]1(/C=N\O)CCCS[C@@H]1Cc1conn1, computed (isolated molecules, atoms numbered as in the SMILES, hydrogens last, ±0.004 eV)

conformer,shape,energy above the lowest (eV)
1,C1-N2-C3-C4 -59°; N2-C3-C4-N5 -42°; C4-N5-O6-H23 13°; S10-C11-C12-C13 -68°; C11-C12-C13-C14 92°; N2 on C3 equatorial; C4 on C3 axial; C12 on C11 axial; hydrogen bond O6-H···N2 1.80 Å,0.000
2,C1-N2-C3-C4 -60°; N2-C3-C4-N5 -43°; C4-N5-O6-H23 15°; S10-C11-C12-C13 156°; C11-C12-C13-C14 -84°; N2 on C3 equatorial; C4 on C3 axial; C12 on C11 axial; hydrogen bond N2-H···N17 2.23 Å; hydrogen bond O6-H···N2 1.79 Å,0.008
3,C1-N2-C3-C4 75°; N2-C3-C4-N5 174°; C4-N5-O6-H23 180°; S10-C11-C12-C13 -60°; C11-C12-C13-C14 -101°; N2 on C3 axial; C4 on C3 equatorial; C12 on C11 equatorial,0.031
4,C1-N2-C3-C4 68°; N2-C3-C4-N5 177°; C4-N5-O6-H23 178°; S10-C11-C12-C13 179°; C11-C12-C13-C14 -83°; N2 on C3 axial; C4 on C3 equatorial; C12 on C11 equatorial,0.076
5,C1-N2-C3-C4 65°; N2-C3-C4-N5 178°; C4-N5-O6-H23 -176°; S10-C11-C12-C13 71°; C11-C12-C13-C14 -98°; N2 on C3 axial; C4 on C3 equatorial; C12 on C11 equatorial,0.086